Conformers, computed (gas phase, atoms numbered as in the SMILES, hydrogens last, ±0.1 kcal/mol):

**COC(=O)/C=N\CCC(=O)O**

{"conformer": "1", "shape": "C1-O2-C3-O4 2°; O2-C3-C5-N6 158°; C5-N6-C7-C8 -145°; N6-C7-C8-C9 70°; C7-C8-C9-O10 15°", "relative_energy_kcal_per_mol": 0.00}
{"conformer": "2", "shape": "C1-O2-C3-O4 0°; O2-C3-C5-N6 -172°; C5-N6-C7-C8 162°; N6-C7-C8-C9 63°; C7-C8-C9-O10 133°; hydrogen bond O11-H···N6 1.86 Å", "relative_energy_kcal_per_mol": 0.86}
{"conformer": "3", "shape": "C1-O2-C3-O4 0°; O2-C3-C5-N6 164°; C5-N6-C7-C8 -156°; N6-C7-C8-C9 -63°; C7-C8-C9-O10 -136°; hydrogen bond O11-H···N6 1.85 Å", "relative_energy_kcal_per_mol": 0.89}
{"conformer": "4", "shape": "C1-O2-C3-O4 -1°; O2-C3-C5-N6 -160°; C5-N6-C7-C8 -96°; N6-C7-C8-C9 -65°; C7-C8-C9-O10 -45°", "relative_energy_kcal_per_mol": 1.39}

**C1CCO[C@H]2CCCCC[C@@H]2CC1**

{"conformer": "1", "shape": "differs in other angles", "relative_energy_kcal_per_mol": 0.00}
{"conformer": "2", "shape": "differs in other angles", "relative_energy_kcal_per_mol": 1.58}
{"conformer": "3", "shape": "differs in other angles", "relative_energy_kcal_per_mol": 1.61}
{"conformer": "4", "shape": "differs in other angles", "relative_energy_kcal_per_mol": 2.44}
{"conformer": "5", "shape": "differs in other angles", "relative_energy_kcal_per_mol": 3.05}

**CC(=O)N[C@H](N)C(=O)NCC(N)=O**

{"conformer": "1", "shape": "C1-C2-N4-C5 -174°; C2-N4-C5-N6 -70°; N4-C5-N6-H19 -48°; N4-C5-C7-O8 -26°; C5-C7-N9-C10 179°; hydrogen bond N12-H···O8 2.05 Å", "relative_energy_kcal_per_mol": 0.00}
{"conformer": "2", "shape": "C1-C2-N4-C5 -173°; C2-N4-C5-N6 -70°; N4-C5-N6-H19 -54°; N4-C5-C7-O8 -17°; C5-C7-N9-C10 -166°", "relative_energy_kcal_per_mol": 1.11}
{"conformer": "3", "shape": "C1-C2-N4-C5 -172°; C2-N4-C5-N6 -69°; N4-C5-N6-H19 -49°; N4-C5-C7-O8 -22°; C5-C7-N9-C10 -177°", "relative_energy_kcal_per_mol": 1.75}
{"conformer": "4", "shape": "C1-C2-N4-C5 175°; C2-N4-C5-N6 -162°; N4-C5-N6-H19 133°; N4-C5-C7-O8 98°; C5-C7-N9-C10 172°; hydrogen bond N6-H···O8 2.15 Å; hydrogen bond N9-H···O3 2.08 Å; hydrogen bond N12-H···O3 2.06 Å", "relative_energy_kcal_per_mol": 1.82}
{"conformer": "5", "shape": "C1-C2-N4-C5 163°; C2-N4-C5-N6 68°; N4-C5-N6-H19 68°; N4-C5-C7-O8 -33°; C5-C7-N9-C10 -179°; hydrogen bond N6-H···O3 2.23 Å", "relative_energy_kcal_per_mol": 3.92}

**C#CC/C(Cc1ccc(Cl)cc1)=N/C**

{"conformer": "1", "shape": "C2-C3-C4-C5 -51°; C3-C4-C5-C6 -61°; C4-C5-C6-C7 110°", "relative_energy_kcal_per_mol": 0.00}
{"conformer": "2", "shape": "C2-C3-C4-C5 -53°; C3-C4-C5-C6 -59°; C4-C5-C6-C7 113°", "relative_energy_kcal_per_mol": 0.04}
{"conformer": "3", "shape": "C2-C3-C4-C5 60°; C3-C4-C5-C6 73°; C4-C5-C6-C7 49°", "relative_energy_kcal_per_mol": 0.14}
{"conformer": "4", "shape": "C2-C3-C4-C5 56°; C3-C4-C5-C6 69°; C4-C5-C6-C7 -134°", "relative_energy_kcal_per_mol": 0.20}
{"conformer": "5", "shape": "C2-C3-C4-C5 55°; C3-C4-C5-C6 -120°; C4-C5-C6-C7 37°", "relative_energy_kcal_per_mol": 0.30}

**C#CC/C(Cc1ccc(Cl)cc1)=N\C**

{"conformer": "1", "shape": "C2-C3-C4-C5 -86°; C3-C4-C5-C6 -69°; C4-C5-C6-C7 -66°", "relative_energy_kcal_per_mol": 0.00}
{"conformer": "2", "shape": "C2-C3-C4-C5 62°; C3-C4-C5-C6 65°; C4-C5-C6-C7 73°", "relative_energy_kcal_per_mol": 0.04}
{"conformer": "3", "shape": "C2-C3-C4-C5 74°; C3-C4-C5-C6 70°; C4-C5-C6-C7 68°", "relative_energy_kcal_per_mol": 0.04}
{"conformer": "4", "shape": "C2-C3-C4-C5 -107°; C3-C4-C5-C6 -64°; C4-C5-C6-C7 -61°", "relative_energy_kcal_per_mol": 0.20}
{"conformer": "5", "shape": "C2-C3-C4-C5 -108°; C3-C4-C5-C6 62°; C4-C5-C6-C7 65°", "relative_energy_kcal_per_mol": 0.38}

**C(=N/c1n[nH]cc1OCN1CCCC1)/c1ncc[nH]1**

{"conformer": "1", "shape": "C1-N2-C3-N4 -9°; C6-C7-O8-C9 -117°; C7-O8-C9-N10 -156°; O8-C9-N10-C11 -62°; N2-C1-C15-N16 -176°; hydrogen bond N19-H···N4 1.84 Å", "relative_energy_kcal_per_mol": 0.00}
{"conformer": "2", "shape": "C1-N2-C3-N4 -64°; C6-C7-O8-C9 147°; C7-O8-C9-N10 -49°; O8-C9-N10-C11 174°; N2-C1-C15-N16 -159°; hydrogen bond N19-H···N4 2.01 Å", "relative_energy_kcal_per_mol": 0.03}
{"conformer": "3", "shape": "C1-N2-C3-N4 6°; C6-C7-O8-C9 12°; C7-O8-C9-N10 -71°; O8-C9-N10-C11 -65°; N2-C1-C15-N16 177°; hydrogen bond N19-H···N4 1.84 Å", "relative_energy_kcal_per_mol": 1.09}
{"conformer": "4", "shape": "C1-N2-C3-N4 -3°; C6-C7-O8-C9 19°; C7-O8-C9-N10 -71°; O8-C9-N10-C11 -64°; N2-C1-C15-N16 -179°; hydrogen bond N19-H···N4 1.84 Å", "relative_energy_kcal_per_mol": 1.10}